**Reaction enthalpies from bond strengths, calculated (gas phase, 298.15 K, bond dissociation enthalpies in kcal/mol, ±0.6 kcal/mol)**

CC#CC=CN(C)CNC(C)=O + CCl → CNC(C)=O + CC#CC=CN(C)CCl; broken N-C in CC#CC=CN(C)CNC(C)=O 90.2, C-Cl in CCl 83.6; formed N-C in CNC(C)=O 94.3, C-Cl in CC#CC=CN(C)CCl 78.2; ΔH 173.8 - 172.5 = 1.3 kcal/mol

CC(=O)C=CN(C)Cc1ccc(F)cc1 + [H][H] → Fc1ccccc1 + CC(=O)C=CN(C)C; broken C-C in CC(=O)C=CN(C)Cc1ccc(F)cc1 94.5, H-H in [H][H] 104.1; formed C-H in Fc1ccccc1 113.7, C-H in CC(=O)C=CN(C)C 90.8; ΔH 198.6 - 204.5 = -5.9 kcal/mol